Bond dissociation enthalpy by substituent (computed, gas phase, 298.15 K, ±2 kJ/mol)

substituent: molecule, product, bond dissociation enthalpy (kJ/mol)
- H: FC(F)(F)CCCCl, [CH2]C(F)(F)F + [CH2]CCl, 387
- dihydroxyboryl: OB(O)C(Cl)CCC(F)(F)F, [CH2]C(Cl)B(O)O + [CH2]C(F)(F)F, 388
- methyl: CC(Cl)CCC(F)(F)F, [CH2]C(C)Cl + [CH2]C(F)(F)F, 389
- allyl: C=CCC(Cl)CCC(F)(F)F, [CH2]C(Cl)CC=C + [CH2]C(F)(F)F, 389
- carboxymethyl: O=C(O)CC(Cl)CCC(F)(F)F, [CH2]C(Cl)CC(=O)O + [CH2]C(F)(F)F, 390
- fluoromethyl: FCC(Cl)CCC(F)(F)F, [CH2]C(Cl)CF + [CH2]C(F)(F)F, 392

- hydroxy: CC(=O)CC(Br)CO, CC(=O)CC(Br)[CH]O + [H], 364
- 4-nitrophenyl: CC(=O)CC(Br)Cc1ccc([N+](=O)[O-])cc1, CC(=O)CC(Br)[CH]c1ccc([N+](=O)[O-])cc1 + [H], 366
- 2-hydroxyethyl: CC(=O)CC(Br)CCCO, CC(=O)CC(Br)[CH]CCO + [H], 391
- dimethylphosphino: CC(=O)CC(Br)CP(C)C, CC(=O)CC(Br)[CH]P(C)C + [H], 392
- chloromethyl: CC(=O)CC(Br)CCCl, CC(=O)CC(Br)[CH]CCl + [H], 404
- H: CC(=O)CC(C)Br, [CH2]C(Br)CC(C)=O + [H], 419

- carbamoyl: NC(=O)c1ccc2nc(O)[nH]c2c1, NC(=O)c1[c]cc2nc(O)[nH]c2c1 + [H], 465
- acetyl: CC(=O)c1ccc2nc(O)[nH]c2c1, CC(=O)c1[c]cc2nc(O)[nH]c2c1 + [H], 469
- cyclopropyl: Oc1nc2ccc(C3CC3)cc2[nH]1, Oc1nc2c[c]c(C3CC3)cc2[nH]1 + [H], 470
- isopropyl: CC(C)c1ccc2nc(O)[nH]c2c1, CC(C)c1[c]cc2nc(O)[nH]c2c1 + [H], 470
- methylthio: CSc1ccc2nc(O)[nH]c2c1, CSc1[c]cc2nc(O)[nH]c2c1 + [H], 471
- methyl: Cc1ccc2nc(O)[nH]c2c1, Cc1[c]cc2nc(O)[nH]c2c1 + [H], 472
- methoxy: COc1ccc2nc(O)[nH]c2c1, COc1[c]cc2nc(O)[nH]c2c1 + [H], 472
- aminomethyl: NCc1ccc2nc(O)[nH]c2c1, NCc1[c]cc2nc(O)[nH]c2c1 + [H], 472
- benzyl: Oc1nc2ccc(Cc3ccccc3)cc2[nH]1, Oc1nc2c[c]c(Cc3ccccc3)cc2[nH]1 + [H], 473
- H: Oc1nc2ccccc2[nH]1, Oc1nc2c[c]ccc2[nH]1 + [H], 473
- acetamido: CC(=O)Nc1ccc2nc(O)[nH]c2c1, CC(=O)Nc1[c]cc2nc(O)[nH]c2c1 + [H], 474
- hydroxy: Oc1ccc2nc(O)[nH]c2c1, Oc1[c]cc2nc(O)[nH]c2c1 + [H], 475
- formyl: O=Cc1ccc2nc(O)[nH]c2c1, O=Cc1[c]cc2nc(O)[nH]c2c1 + [H], 476
- methoxycarbonyl: COC(=O)c1ccc2nc(O)[nH]c2c1, COC(=O)c1[c]cc2nc(O)[nH]c2c1 + [H], 477
- ethynyl: C#Cc1ccc2nc(O)[nH]c2c1, C#Cc1[c]cc2nc(O)[nH]c2c1 + [H], 478
- bromo: Oc1nc2ccc(Br)cc2[nH]1, Oc1nc2c[c]c(Br)cc2[nH]1 + [H], 478
- trifluoromethyl: Oc1nc2ccc(C(F)(F)F)cc2[nH]1, Oc1nc2c[c]c(C(F)(F)F)cc2[nH]1 + [H], 479
- methylsulfonyl: CS(=O)(=O)c1ccc2nc(O)[nH]c2c1, CS(=O)(=O)c1[c]cc2nc(O)[nH]c2c1 + [H], 480
- chloro: Oc1nc2ccc(Cl)cc2[nH]1, Oc1nc2c[c]c(Cl)cc2[nH]1 + [H], 480
- fluoro: Oc1nc2ccc(F)cc2[nH]1, Oc1nc2c[c]c(F)cc2[nH]1 + [H], 483